**Computed bond dissociation enthalpy by substituent (isolated molecules, 298.15 K, machine-learned potential, ±1.8 kJ/mol)**

substituent: molecule, product, bond dissociation enthalpy (kJ/mol)
mercapto: FC(F)COCS, [CH2]C(F)F + [O]CS, 358.6
methoxy: COCOCC(F)F, COC[O] + [CH2]C(F)F, 356.9
H: COCC(F)F, C[O] + [CH2]C(F)F, 358.3
oxiranyl: FC(F)COCC1CO1, [CH2]C(F)F + [O]CC1CO1, 362.4
chloro: FC(F)COCCl, [CH2]C(F)F + [O]CCl, 357.2